# Calculated conformers (gas phase, atoms numbered as in the SMILES, hydrogens last, ±0.4 kJ/mol)

## O=C1N[C@H](F)[C@H]1[C@H]1CO1

conformer: shape | relative energy (kJ/mol)
1: C4-C6-C7-C8 -42° | 0.0
2: C4-C6-C7-C8 -156° | 3.9

15
O=C1N[C@H](F)[C@H]1[C@H]1CO1 conformer 1, 0.0 kJ/mol
O -0.6568 0.7230 -2.6384
C -0.8661 0.4325 -1.4967
N -1.8081 -0.3633 -0.8840
C -1.2315 -0.2703 0.4257
F -2.0813 0.2914 1.3498
C -0.1844 0.7084 -0.1406
C 1.2540 0.3037 -0.0676
C 1.8097 -0.3347 1.1215
O 1.4976 -1.1038 -0.0464
H -2.4791 -1.0087 -1.2663
H -0.8646 -1.2048 0.8401
H -0.3395 1.7263 0.2132
H 1.9195 0.8579 -0.7189
H 1.1649 -0.5157 1.9729
H 2.8656 -0.2419 1.3357

15
O=C1N[C@H](F)[C@H]1[C@H]1CO1 conformer 2, 3.9 kJ/mol
O -0.5247 2.5020 -0.0652
C 0.1944 1.5662 -0.2631
N 1.5629 1.4321 -0.3415
C 1.5537 0.0125 -0.5428
F 2.0205 -0.3526 -1.7822
C 0.0132 0.0432 -0.4480
C -0.6091 -0.6547 0.7157
C -1.9830 -1.1425 0.6538
O -0.8778 -2.0450 0.5353
H 2.3143 2.0976 -0.2683
H 2.0981 -0.5763 0.1915
H -0.4568 -0.2429 -1.3862
H -0.2005 -0.4064 1.6904
H -2.5504 -0.9951 -0.2559
H -2.5548 -1.2381 1.5665

## O=C1N[C@H](F)[C@H]1[C@@H]1CO1

1: C4-C6-C7-C8 124° | 0.0
2: C4-C6-C7-C8 25° | 9.1
3: C4-C6-C7-C8 -96° | 13.3

15
O=C1N[C@H](F)[C@H]1[C@@H]1CO1 conformer 1, 0.0 kJ/mol
O 0.7831 -2.1922 -0.1206
C -0.0344 -1.3785 0.2039
N -0.7924 -1.2150 1.3391
C -1.3448 0.0498 0.9504
F -2.7157 0.0356 0.8643
C -0.6182 -0.0880 -0.4058
C 0.3637 0.9899 -0.7368
C 1.7572 0.6916 -1.0629
O 1.3919 1.1811 0.2361
H -0.7381 -1.6662 2.2370
H -1.0637 0.8954 1.5734
H -1.3176 -0.2728 -1.2192
H -0.0643 1.9138 -1.1107
H 2.0796 -0.3403 -1.0822
H 2.3138 1.3959 -1.6662

15
O=C1N[C@H](F)[C@H]1[C@@H]1CO1 conformer 2, 9.1 kJ/mol
O 1.6199 1.2634 -1.6823
C 0.7739 1.1526 -0.8434
N -0.5110 1.6366 -0.7328
C -0.7879 1.0095 0.5271
F -0.9346 1.9156 1.5511
C 0.6154 0.3788 0.4832
C 0.7229 -1.1098 0.3461
C -0.3251 -1.9205 -0.2666
O -0.1556 -1.8894 1.1560
H -1.0583 2.2465 -1.3172
H -1.6521 0.3528 0.5606
H 1.2443 0.7551 1.2874
H 1.7384 -1.4852 0.2998
H -1.2292 -1.4488 -0.6312
H -0.0610 -2.8574 -0.7377

15
O=C1N[C@H](F)[C@H]1[C@@H]1CO1 conformer 3, 13.3 kJ/mol
O -1.8666 2.0583 -0.0623
C -0.7994 1.5591 -0.2639
N 0.4720 2.0847 -0.3833
C 1.1346 0.8216 -0.4948
F 1.7726 0.6473 -1.7009
C -0.2415 0.1262 -0.4139
C -0.4728 -0.8028 0.7346
C -0.2685 -2.2430 0.5760
O -1.5826 -1.6833 0.6080
H 0.8255 3.0231 -0.3001
H 1.8630 0.5980 0.2820
H -0.5108 -0.3464 -1.3560
H -0.3607 -0.3749 1.7259
H -0.0061 -2.8427 1.4372
H 0.0413 -2.6254 -0.3886

## O=C1N[C@H](F)[C@H]1CCl

1: C4-C6-C7-Cl8 46° | 0.0
2: C4-C6-C7-Cl8 -72° | 1.3
3: C4-C6-C7-Cl8 176° | 10.8

13
O=C1N[C@H](F)[C@H]1CCl conformer 1, 0.0 kJ/mol
O 1.9029 1.0142 -1.1342
C 1.0135 0.8147 -0.3595
N 0.1122 1.6380 0.2777
C -0.6451 0.5776 0.8746
F -0.6367 0.6169 2.2495
C 0.3607 -0.4270 0.2771
C -0.1266 -1.4857 -0.6771
Cl -1.2125 -0.8022 -1.9204
H -0.0898 2.6174 0.1653
H -1.6816 0.5012 0.5577
H 0.9773 -0.8742 1.0559
H 0.7124 -1.9302 -1.2039
H -0.6868 -2.2607 -0.1627

13
O=C1N[C@H](F)[C@H]1CCl conformer 2, 1.3 kJ/mol
O 0.0421 1.5560 1.9438
C -0.3218 0.7672 1.1203
N -1.5100 0.5850 0.4504
C -1.0394 -0.4870 -0.3801
F -1.6872 -1.6717 -0.1378
C 0.3325 -0.3746 0.3126
C 1.4961 0.0736 -0.5300
Cl 1.9864 -1.2167 -1.6610
H -2.3827 1.0855 0.4747
H -1.0782 -0.3111 -1.4526
H 0.5656 -1.2595 0.8998
H 2.3541 0.3096 0.0909
H 1.2425 0.9438 -1.1310

13
O=C1N[C@H](F)[C@H]1CCl conformer 3, 10.8 kJ/mol
O 0.2559 -2.4237 0.0705
C 0.4621 -1.2536 0.1978
N 1.6141 -0.4946 0.1265
C 0.9592 0.7684 0.2731
F 1.3373 1.4491 1.4056
C -0.3840 0.0199 0.4148
C -1.4251 0.3195 -0.6352
Cl -2.8668 -0.6957 -0.4052
H 2.5652 -0.7337 -0.0992
H 1.0698 1.4587 -0.5613
H -0.7876 0.1093 1.4207
H -1.0503 0.1218 -1.6370
H -1.7498 1.3545 -0.5710

## O=C1N[C@H](F)[C@H]1Cc1ccccc1

1: C4-C6-C7-C8 42°; C6-C7-C8-C9 -99° | 0.0
2: C4-C6-C7-C8 -73°; C6-C7-C8-C9 -75° | 4.8
3: C4-C6-C7-C8 -179°; C6-C7-C8-C9 -85° | 7.7

## O=C1N[C@H](F)[C@@H]1Cc1ccccc1

1: C4-C6-C7-C8 80°; C6-C7-C8-C9 80° | 0.0
2: C4-C6-C7-C8 177°; C6-C7-C8-C9 -101° | 3.3
3: C4-C6-C7-C8 -62°; C6-C7-C8-C9 -75° | 6.5

## O=C1N[C@H](F)[C@H]1c1ccccc1

1: C4-C6-C7-C8 -56° | 0.0
2: C4-C6-C7-C8 53° | 0.7